## Computed bond dissociation enthalpies (isolated molecules, 298.15 K, some bonds left out, ±0.018 eV)

### CC(Br)CCl

{"bond": "C-C", "radicals_formed": "[CH3] + ClC[CH]Br", "bond_dissociation_enthalpy_ev": 3.902}
{"bond": "C-Br", "radicals_formed": "C[CH]CCl + [Br]", "bond_dissociation_enthalpy_ev": 3.008}
{"bond": "C-C", "radicals_formed": "C[CH]Br + [CH2]Cl", "bond_dissociation_enthalpy_ev": 3.805}
{"bond": "C-Cl", "radicals_formed": "[CH2]C(C)Br + [Cl]", "bond_dissociation_enthalpy_ev": 3.571}
{"bond": "C-H", "radicals_formed": "[CH2]C(Br)CCl + [H]", "bond_dissociation_enthalpy_ev": 4.350}
{"bond": "C-H", "radicals_formed": "C[C](Br)CCl + [H]", "bond_dissociation_enthalpy_ev": 4.189}
{"bond": "C-H", "radicals_formed": "CC(Br)[CH]Cl + [H]", "bond_dissociation_enthalpy_ev": 4.177}

### CC(Br)CF

{"bond": "C-C", "radicals_formed": "[CH3] + FC[CH]Br", "bond_dissociation_enthalpy_ev": 3.945}
{"bond": "C-Br", "radicals_formed": "C[CH]CF + [Br]", "bond_dissociation_enthalpy_ev": 3.078}
{"bond": "C-C", "radicals_formed": "C[CH]Br + [CH2]F", "bond_dissociation_enthalpy_ev": 3.936}
{"bond": "C-F", "radicals_formed": "[CH2]C(C)Br + [F]", "bond_dissociation_enthalpy_ev": 4.779}
{"bond": "C-H", "radicals_formed": "[CH2]C(Br)CF + [H]", "bond_dissociation_enthalpy_ev": 4.353}
{"bond": "C-H", "radicals_formed": "C[C](Br)CF + [H]", "bond_dissociation_enthalpy_ev": 4.256}
{"bond": "C-H", "radicals_formed": "CC(Br)[CH]F + [H]", "bond_dissociation_enthalpy_ev": 4.239}

### CC(Br)N(C)C

{"bond": "C-C", "radicals_formed": "[CH3] + CN(C)[CH]Br", "bond_dissociation_enthalpy_ev": 3.870}
{"bond": "C-Br", "radicals_formed": "C[CH]N(C)C + [Br]", "bond_dissociation_enthalpy_ev": 3.066}
{"bond": "C-N", "radicals_formed": "C[CH]Br + C[N]C", "bond_dissociation_enthalpy_ev": 3.696}
{"bond": "C-N", "radicals_formed": "C[N]C(C)Br + [CH3]", "bond_dissociation_enthalpy_ev": 3.616}
{"bond": "C-H", "radicals_formed": "C[C](Br)N(C)C + [H]", "bond_dissociation_enthalpy_ev": 4.214}
{"bond": "C-H", "radicals_formed": "[CH2]N(C)C(C)Br + [H]", "bond_dissociation_enthalpy_ev": 4.078}

### CC(Br)OC(F)(F)F

{"bond": "C-C", "radicals_formed": "[CH3] + FC(F)(F)O[CH]Br", "bond_dissociation_enthalpy_ev": 4.038}
{"bond": "C-Br", "radicals_formed": "C[CH]OC(F)(F)F + [Br]", "bond_dissociation_enthalpy_ev": 2.928}
{"bond": "C-O", "radicals_formed": "C[CH]Br + [O]C(F)(F)F", "bond_dissociation_enthalpy_ev": 4.162}
{"bond": "C-O", "radicals_formed": "CC([O])Br + F[C](F)F", "bond_dissociation_enthalpy_ev": 4.360}
{"bond": "C-F", "radicals_formed": "CC(Br)O[C](F)F + [F]", "bond_dissociation_enthalpy_ev": 5.492}
{"bond": "C-H", "radicals_formed": "[CH2]C(Br)OC(F)(F)F + [H]", "bond_dissociation_enthalpy_ev": 4.405}
{"bond": "C-H", "radicals_formed": "C[C](Br)OC(F)(F)F + [H]", "bond_dissociation_enthalpy_ev": 4.276}